Electron affinities of radicals (computed, gas phase, 298.15 K, ±0.02 eV):

| radical | anion | electron affinity (eV) |
| --- | --- | --- |
| CC([O])=C[Si](C)(C)C | CC([O-])=C[Si](C)(C)C | 2.203 |